## Calculated bonds broken and formed (isolated molecules, 298.15 K, bond dissociation enthalpies in kJ/mol, ±2 kJ/mol)

CCc1cccnc1C(=O)O + C -> CCc1cccnc1C(=O)OC + [H][H]: ΔH 113 kJ/mol
  broken: O-H in CCc1cccnc1C(=O)O 471, C-H in C 438
  formed: O-C in CCc1cccnc1C(=O)OC 361, H-H in [H][H] 435

Sc1ccc2nc(Cl)[nH]c2c1 + N -> NS + Clc1nc2ccccc2[nH]1: ΔH 63 kJ/mol
  broken: S-C in Sc1ccc2nc(Cl)[nH]c2c1 367, N-H in N 449
  formed: S-N in NS 279, C-H in Clc1nc2ccccc2[nH]1 474